**Bond dissociation enthalpies (calculated, isolated molecules, 298.15 K, some bonds left out, ±0.02 eV)**

**ClC=C=COc1ccccc1**

bond: radicals formed | bond dissociation enthalpy (eV)
- C-Cl: [Cl] + [CH]=C=COc1ccccc1 | 3.044
- C-O: [CH]=C=CCl + [O]c1ccccc1 | 2.343
- C-O: [O]C=C=CCl + [c]1ccccc1 | 3.516
- C-H: Cl[C]=C=COc1ccccc1 + [H] | 4.066
- C-H: ClC=C=[C]Oc1ccccc1 + [H] | 4.103
- C-H: ClC=C=COc1c[c]ccc1 + [H] | 4.894
- C-H: ClC=C=COc1cc[c]cc1 + [H] | 4.919

**CNC1CCSC1OC**

- C-N: [CH3] + COC1SCCC1[NH] | 3.587
- C-N: C[NH] + COC1[CH]CCS1 | 3.629
- C-O: CNC1[CH]SCC1 + C[O] | 3.513
- C-O: CNC1CCSC1[O] + [CH3] | 3.513
- C-H: [CH2]NC1CCSC1OC + [H] | 4.017
- N-H: C[N]C1CCSC1OC + [H] | 4.178
- C-H: CN[C]1CCSC1OC + [H] | 4.109
- C-H: CNC1[CH]CSC1OC + [H] | 4.288
- C-H: CNC1C[CH]SC1OC + [H] | 4.002
- C-H: CNC1CCS[C]1OC + [H] | 4.104
- C-H: [CH2]OC1SCCC1NC + [H] | 4.215

**C#Cc1cnc(C(C)(C)C)cn1**

- C-C: [C]#C + CC(C)(C)c1cn[c]cn1 | 5.784
- C-C: C#Cc1cn[c]cn1 + C[C](C)C | 4.221
- C-C: C#Cc1cnc([C](C)C)cn1 + [CH3] | 3.227
- C-H: [C]#Cc1cnc(C(C)(C)C)cn1 + [H] | 5.738
- C-H: C#Cc1[c]nc(C(C)(C)C)cn1 + [H] | 4.652
- C-H: C#Cc1cnc(C([CH2])(C)C)cn1 + [H] | 4.439
- C-H: C#Cc1cnc(C(C)(C)C)[c]n1 + [H] | 4.600

**c1cnc2c(c1)SCS2**

- C-H: [c]1cnc2c(c1)SCS2 + [H] | 4.940
- C-H: [c]1ccc2c(n1)SCS2 + [H] | 4.718
- C-H: [c]1ccnc2c1SCS2 + [H] | 4.881
- C-H: [CH]1Sc2cccnc2S1 + [H] | 3.694

**CC(=O)OCC(=O)C(=O)CN**

- C-C: [CH3] + NCC(=O)C(=O)CO[C]=O | 4.186
- C-O: C[C]=O + NCC(=O)C(=O)C[O] | 4.408
- C-O: CC([O])=O + [CH2]C(=O)C(=O)CN | 3.453
- C-C: [CH2]OC(C)=O + NCC(=O)[C]=O | 3.526
- C-C: CC(=O)OC[C]=O + NC[C]=O | 3.176
- C-C: CC(=O)OCC(=O)[C]=O + [CH2]N | 3.382
- C-N: [CH2]C(=O)C(=O)COC(C)=O + [NH2] | 3.412
- C-H: [CH2]C(=O)OCC(=O)C(=O)CN + [H] | 4.303
- C-H: CC(=O)O[CH]C(=O)C(=O)CN + [H] | 3.834
- C-H: CC(=O)OCC(=O)C(=O)[CH]N + [H] | 3.073
- N-H: CC(=O)OCC(=O)C(=O)C[NH] + [H] | 4.378

**CC(C)(C)c1ncc(Cc2ccccc2)cn1**

- C-C: [CH3] + C[C](C)c1ncc(Cc2ccccc2)cn1 | 3.278
- C-C: C[C](C)C + [c]1ncc(Cc2ccccc2)cn1 | 4.294
- C-C: CC(C)(C)c1nc[c]cn1 + [CH2]c1ccccc1 | 4.017
- C-C: [CH2]c1cnc(C(C)(C)C)nc1 + [c]1ccccc1 | 3.957
- C-H: [CH2]C(C)(C)c1ncc(Cc2ccccc2)cn1 + [H] | 4.447
- C-H: CC(C)(C)c1n[c]c(Cc2ccccc2)cn1 + [H] | 4.574
- C-H: CC(C)(C)c1ncc([CH]c2ccccc2)cn1 + [H] | 3.607
- C-H: CC(C)(C)c1ncc(Cc2[c]cccc2)cn1 + [H] | 4.885
- C-H: CC(C)(C)c1ncc(Cc2c[c]ccc2)cn1 + [H] | 4.886
- C-H: CC(C)(C)c1ncc(Cc2cc[c]cc2)cn1 + [H] | 4.901

**OCCCc1cccc(Br)c1**

- C-O: [OH] + [CH2]CCc1cccc(Br)c1 | 4.120
- C-C: [CH2]O + [CH2]Cc1cccc(Br)c1 | 3.807
- C-C: [CH2]CO + [CH2]c1cccc(Br)c1 | 3.409
- C-C: [CH2]CCO + Brc1c[c]ccc1 | 4.515
- C-Br: OCCCc1c[c]ccc1 + [Br] | 3.571
- O-H: [O]CCCc1cccc(Br)c1 + [H] | 4.560
- C-H: O[CH]CCc1cccc(Br)c1 + [H] | 4.127
- C-H: OC[CH]Cc1cccc(Br)c1 + [H] | 4.335
- C-H: OCC[CH]c1cccc(Br)c1 + [H] | 3.854
- C-H: OCCCc1[c]ccc(Br)c1 + [H] | 4.903
- C-H: OCCCc1c[c]cc(Br)c1 + [H] | 4.880
- C-H: OCCCc1cc[c]c(Br)c1 + [H] | 4.954
- C-H: OCCCc1[c]c(Br)ccc1 + [H] | 4.934

**CC(CC(C)(C)C)CS(C)(=O)=O**

- C-C: [CH3] + CC(C)(C)C[CH]CS(C)(=O)=O | 3.666
- C-C: C[CH]CS(C)(=O)=O + [CH2]C(C)(C)C | 3.645
- C-C: [CH2]C(C)CS(C)(=O)=O + C[C](C)C | 3.688
- C-C: C[C](C)CC(C)CS(C)(=O)=O + [CH3] | 3.662
- C-C: C[CH]CC(C)(C)C + [CH2]S(C)(=O)=O | 3.866
- C-S: [CH2]C(C)CC(C)(C)C + C[S](=O)=O | 3.134
- C-S: CC(C[S](=O)=O)CC(C)(C)C + [CH3] | 3.076
- C-H: [CH2]C(CC(C)(C)C)CS(C)(=O)=O + [H] | 4.402
- C-H: C[C](CC(C)(C)C)CS(C)(=O)=O + [H] | 4.031
- C-H: CC([CH]C(C)(C)C)CS(C)(=O)=O + [H] | 4.236
- C-H: [CH2]C(C)(C)CC(C)CS(C)(=O)=O + [H] | 4.421
- C-H: CC([CH]S(C)(=O)=O)CC(C)(C)C + [H] | 4.271
- C-H: [CH2]S(=O)(=O)CC(C)CC(C)(C)C + [H] | 4.532